## Computed bond lengths and angles of CC(=O)C[C@H]1CC[C@H]1C#N (isolated molecules, atoms numbered as in the SMILES, hydrogens last)

| bond | length (Å) |
| --- | --- |
| C1-C2 | 1.504 |
| C2=O3 | 1.212 |
| C2-C4 | 1.516 |
| C4-C5 | 1.508 |
| C5-C6 | 1.544 |
| C6-C7 | 1.543 |
| C7-C8 | 1.553 |
| C8-C9 | 1.457 |
| C9#N10 | 1.158 |
| C8-C5 | 1.561 |

| angle | value (degrees) |
| --- | --- |
| C1-C2-O3 | 122.3 |
| C1-C2-C4 | 116.5 |
| O3-C2-C4 | 121.2 |
| C2-C4-C5 | 112.4 |
| C4-C5-C6 | 119.3 |
| C4-C5-C8 | 118.3 |
| C6-C5-C8 | 88.5 |
| C5-C6-C7 | 88.7 |
| C6-C7-C8 | 88.8 |
| C7-C8-C9 | 112.8 |
| C7-C8-C5 | 87.7 |
| C9-C8-C5 | 111.6 |
| C8-C9-N10 | 176.8 |